## Isomers (calculated, gas phase, 298.15 K, ±1 kJ/mol)

### C6H7NO4

isomer: relative enthalpy (kJ/mol)
CC(=O)OCC(=O)/N=C/C=O: 0
CC(=O)OCC(=O)/N=C\C=O: 5

### C13H24N4O3S2Si

C[Si](C)(CCc1nnno1)CS(=O)(=O)N[C@]12CCCS[C@H]1CC2: 0
C[Si](C)(CCc1nnno1)CS(=O)(=O)N[C@]12CCCS[C@@H]1CC2: 15

### C7H13NS

C=C(C)CN(C)/C=C/S: 0
C=C(C)CN(C)/C=C\S: 10

### C8H12N2O5

COC(=O)OC(=O)[C@H]1[C@H](N)[C@@H]1/C(C)=N\O: 0
COC(=O)OC(=O)[C@H]1[C@H](N)[C@@H]1/C(C)=N/O: 2
COC(=O)OC(=O)[C@H]1[C@H](N)[C@H]1/C(C)=N\O: 3
COC(=O)OC(=O)[C@H]1[C@H](N)[C@H]1/C(C)=N/O: 5

### C8H17NO2Si

C[Si](C)(C)[C@H]1NC(=O)[C@@H]1CCO: 0
C[Si](C)(C)[C@H]1NC(=O)[C@H]1CCO: 7

### C8H19NOSi

C/N=C(/CCO)C[Si](C)(C)C: 0
C/N=C(\CCO)C[Si](C)(C)C: 18

### C14H17NO2

C=C[C@H](Cc1ccccc1)N/C=C\OC(C)=O: 0
C=C[C@H](Cc1ccccc1)N/C=C/OC(C)=O: 13

### C13H22ClFN2O

ON[C@]12N[C@H](Cl)C[C@@H]1C[C@H]1C[C@H](F)CCCC[C@@H]12: 0
ON[C@]12N[C@H](Cl)C[C@@H]1C[C@@H]1C[C@@H](F)CCCC[C@H]12: 0
ON[C@]12N[C@H](Cl)C[C@@H]1C[C@H]1C[C@@H](F)CCCC[C@H]12: 4
ON[C@]12N[C@H](Cl)C[C@@H]1C[C@@H]1C[C@@H](F)CCCC[C@@H]12: 15